## Calculated enthalpies of isomers (gas phase, 298.15 K)

### C9H10O2 (±2 kJ/mol)

| isomer | relative enthalpy (kJ/mol) |
| --- | --- |
| OOc1ccc(C2CC2)cc1 | 211 |
| C#CCC(=O)/C=C(\O)CC=C | 100 |
| CC#C/C=C\C=C/OC(C)=O | 72 |
| C#C[C@H]1CCC(=O)[C@H](C=O)C1 | 49 |
| OCc1ccc([C@H]2CO2)cc1 | 0 |

### C5H6FNO2S (±0.8 kJ/mol)

| isomer | relative enthalpy (kJ/mol) |
| --- | --- |
| O=C1NC(=O)[C@@H](CF)[C@H]1S | 8 |
| O=C1NC(=O)[C@H](CF)[C@H]1S | 0 |

### C17H19N3O3 (±1.4 kJ/mol)

| isomer | relative enthalpy (kJ/mol) |
| --- | --- |
| CO[C@H]1[C@@H](C(N)=O)[C@H]1[C@@H](C)c1cnc2ccc(C(C)=O)cc2n1 | 4 |
| CO[C@H]1[C@@H](C(N)=O)[C@H]1[C@H](C)c1cnc2ccc(C(C)=O)cc2n1 | 3 |
| CO[C@H]1[C@H](C(N)=O)[C@H]1[C@H](C)c1cnc2ccc(C(C)=O)cc2n1 | 2 |
| CO[C@H]1[C@@H](C(N)=O)[C@@H]1[C@H](C)c1cnc2ccc(C(C)=O)cc2n1 | 0 |